## Interaction energies, computed (gas phase, molecules kept rigid in the shapes that they have in contact, zero with the same shapes far apart, machine-learned potential, ±0.4 kJ/mol)

### OC[C@@H]([SiH3])CBr and COC=O (methyl formate), H···O

| distance (Å) | interaction energy (kJ/mol) |
| --- | --- |
| 1.55 | -2.2 |
| 1.75 | -15.4 |
| 1.95 | -18.2 |
| 2.15 | -16.8 |
| 2.35 | -14.1 |
| 2.65 | -10.1 |
| 2.95 | -7.0 |
| 3.45 | -3.8 |
| 3.95 | -2.1 |
| 4.95 | -0.6 |
| 5.95 | -0.1 |
| 7.95 | 0.0 |

### CC(=S)C(=O)O and NC=O (formamide), H···O

| distance (Å) | interaction energy (kJ/mol) |
| --- | --- |
| 1.24 | -15.4 |
| 1.44 | -65.7 |
| 1.64 | -76.0 |
| 1.84 | -70.8 |
| 2.04 | -60.6 |
| 2.34 | -45.0 |
| 2.64 | -32.5 |
| 3.14 | -19.1 |
| 3.64 | -11.7 |
| 4.64 | -5.1 |
| 5.64 | -2.6 |
| 7.64 | -0.9 |

### CCB(C)C and Nc1ccccc1 (aniline), B···C

| distance (Å) | interaction energy (kJ/mol) |
| --- | --- |
| 2.76 | -10.1 |
| 2.96 | -21.6 |
| 3.16 | -24.3 |
| 3.36 | -22.9 |
| 3.56 | -19.9 |
| 3.86 | -15.1 |
| 4.16 | -11.0 |
| 4.66 | -6.4 |
| 5.16 | -3.7 |
| 6.16 | -1.4 |
| 7.16 | -0.7 |
| 9.16 | -0.2 |

### BCCCO and FC(F)F (fluoroform), O···C

| distance (Å) | interaction energy (kJ/mol) |
| --- | --- |
| 2.75 | -8.2 |
| 2.95 | -18.2 |
| 3.15 | -20.4 |
| 3.35 | -19.2 |
| 3.55 | -16.8 |
| 3.85 | -13.0 |
| 4.15 | -9.8 |
| 4.65 | -6.2 |
| 5.15 | -4.0 |
| 6.15 | -1.9 |
| 7.15 | -1.1 |
| 9.15 | -0.4 |

### [F-] (fluoride) and [H][H] (hydrogen), F···H

| distance (Å) | interaction energy (kJ/mol) |
| --- | --- |
| 1.34 | -12.3 |
| 1.54 | -27.3 |
| 1.74 | -30.5 |
| 1.94 | -28.7 |
| 2.14 | -25.0 |
| 2.44 | -19.3 |
| 2.74 | -14.6 |
| 3.24 | -9.1 |
| 3.74 | -6.0 |
| 4.74 | -2.8 |
| 5.74 | -1.5 |
| 7.74 | -0.7 |

### C#C/C=C/CCl and Clc1ccccc1 (chlorobenzene), Cl···C

| distance (Å) | interaction energy (kJ/mol) |
| --- | --- |
| 3.20 | -13.2 |
| 3.40 | -20.8 |
| 3.60 | -22.6 |
| 3.80 | -21.6 |
| 4.00 | -19.4 |
| 4.30 | -15.6 |
| 4.60 | -12.3 |
| 5.10 | -8.1 |
| 5.60 | -5.3 |
| 6.60 | -2.4 |
| 7.60 | -1.2 |
| 9.60 | -0.4 |